Isomers of C13H24O (calculated, isolated molecules, 298.15 K, ±1 kJ/mol)

isomer	enthalpy above the lowest of these (kJ/mol)
C[C@@H](C1CCCCC1)[C@H]1CCCCO1	0
C[C@@H](C1CCCCC1)[C@@H]1CCCCO1	0